Conformers of C=CC[C@H]1C[C@H]1/C=C\CO, calculated (gas phase, atoms numbered as in the SMILES, hydrogens last, from a machine-learned potential, ±0.4 kJ/mol)

{"conformer": "1", "shape": "C1-C2-C3-C4 -1°; C2-C3-C4-C5 -159°; C5-C6-C7-C8 175°; C7-C8-C9-O10 -115°; C8-C9-O10-H24 58°", "energy_above_the_lowest_kj_per_mol": 0.0}
{"conformer": "2", "shape": "C1-C2-C3-C4 -118°; C2-C3-C4-C5 -150°; C5-C6-C7-C8 -155°; C7-C8-C9-O10 120°; C8-C9-O10-H24 -52°", "energy_above_the_lowest_kj_per_mol": 4.1}
{"conformer": "3", "shape": "C1-C2-C3-C4 121°; C2-C3-C4-C5 87°; C5-C6-C7-C8 -155°; C7-C8-C9-O10 120°; C8-C9-O10-H24 -52°", "energy_above_the_lowest_kj_per_mol": 5.7}
{"conformer": "4", "shape": "C1-C2-C3-C4 -119°; C2-C3-C4-C5 82°; C5-C6-C7-C8 145°; C7-C8-C9-O10 -127°; C8-C9-O10-H24 56°", "energy_above_the_lowest_kj_per_mol": 9.9}
{"conformer": "5", "shape": "C1-C2-C3-C4 5°; C2-C3-C4-C5 -156°; C5-C6-C7-C8 -67°; C7-C8-C9-O10 -121°; C8-C9-O10-H24 54°", "energy_above_the_lowest_kj_per_mol": 10.0}